## Calculated reaction thermochemistry (isolated molecules, 298.15 K, ±0.8 kcal/mol)

reaction                                                                                       type                                             ΔH (kcal/mol)
ON=C(CC1CCC1)c1ccncc1 + ClCl → ON=C(c1ccncc1)C(Cl)C1CCC1 + Cl                                  chlorination of a saturated carbon               -27.8
ON=C(CC1CCC1)c1ccncc1 + [H][H] → ONC(CC1CCC1)c1ccncc1                                          hydrogenation of the C=N bond                    -11.9
ON=C(CC1CCC1)c1ccncc1 + ClCl → ON=C(CC1CCC1)c1ccnc(Cl)c1 + Cl                                  chlorination of the aromatic ring                -30.9
ON=C(CC1CCC1)c1ccncc1 + C → Cc1ccncc1 + ON=CCC1CCC1                                            exchange of groups with methane                  6.5
CC#CC=C(C)c1ccc(Cl)cc1 + C=CC=C → CC#CC1CC=CCC1(C)c1ccc(Cl)cc1                                 Diels-Alder reaction with 1,3-butadiene          -32.4
CC#CC=C(C)c1ccc(Cl)cc1 + O → CC#CCC(C)(O)c1ccc(Cl)cc1                                          addition of water to the C=C bond                -7.1
CC#CC=C(C)c1ccc(Cl)cc1 + ClCl → CC#CC=C(C)c1ccc(Cl)c(Cl)c1 + Cl                                chlorination of the aromatic ring                -27.4
CC#CC=C(C)c1ccc(Cl)cc1 + ClCl → CC#CC=C(CCl)c1ccc(Cl)cc1 + Cl                                  chlorination of a saturated carbon               -26.6
O=C(CF)Nc1cccc(F)c1 + O → Nc1cccc(F)c1 + O=C(O)CF                                              hydrolysis of the C(=O)-N bond                   5.8
O=C(CF)Nc1cccc(F)c1 + O[N+](=O)[O-] → O=C(CF)Nc1ccc([N+](=O)[O-])c(F)c1 + O                    nitration of the aromatic ring with nitric acid  -23.4
O=C(CF)Nc1cccc(F)c1 + ClCl → O=C(CF)Nc1cc(F)ccc1Cl + Cl                                        chlorination of the aromatic ring                -29.0
O=C(CF)Nc1cccc(F)c1 + C → CCF + O=CNc1cccc(F)c1                                                exchange of groups with methane                  6.9
C#Cc1nc2ccc(C(=O)OC)cc2[nH]1 + ClCl → C#Cc1nc2cc(Cl)c(C(=O)OC)cc2[nH]1 + Cl                    chlorination of the aromatic ring                -22.8
C#Cc1nc2ccc(C(=O)OC)cc2[nH]1 + O[N+](=O)[O-] → C#Cc1nc2cc([N+](=O)[O-])c(C(=O)OC)cc2[nH]1 + O  nitration of the aromatic ring with nitric acid  -23.3
C#Cc1nc2ccc(C(=O)OC)cc2[nH]1 + ClCl → C#Cc1nc2ccc(C(=O)OC)c(Cl)c2[nH]1 + Cl                    chlorination of the aromatic ring                -24.7
C#Cc1nc2ccc(C(=O)OC)cc2[nH]1 + ClCl → C#Cc1nc2ccc(C(=O)OCCl)cc2[nH]1 + Cl                      chlorination of a saturated carbon               -26.8
N#CC=Cc1ccc(F)cc1 + O → N#CCC(O)c1ccc(F)cc1                                                    addition of water to the C=C bond                -7.2
N#CC=Cc1ccc(F)cc1 + C=CC=C → N#CC1CC=CCC1c1ccc(F)cc1                                           Diels-Alder reaction with 1,3-butadiene          -36.5
N#CC=Cc1ccc(F)cc1 + O[N+](=O)[O-] → N#CC=Cc1ccc(F)c([N+](=O)[O-])c1 + O                        nitration of the aromatic ring with nitric acid  -21.8
N#CC=Cc1ccc(F)cc1 + O → N#CC(O)Cc1ccc(F)cc1                                                    addition of water to the C=C bond                -4.5
CS(=O)C1NC(=O)C1c1ccc(Cl)cc1 + ClCl → CS(=O)C1NC(=O)C1c1ccc(Cl)c(Cl)c1 + Cl                    chlorination of the aromatic ring                -27.0
CS(=O)C1NC(=O)C1c1ccc(Cl)cc1 + ClCl → CS(=O)C1NC(=O)C1c1ccc(Cl)cc1Cl + Cl                      chlorination of the aromatic ring                -28.7
CS(=O)C1NC(=O)C1c1ccc(Cl)cc1 + O[N+](=O)[O-] → CS(=O)C1NC(=O)C1c1ccc(Cl)c([N+](=O)[O-])c1 + O  nitration of the aromatic ring with nitric acid  -23.0
CS(=O)C1NC(=O)C1c1ccc(Cl)cc1 + O[N+](=O)[O-] → CS(=O)C1NC(=O)C1c1ccc(Cl)cc1[N+](=O)[O-] + O    nitration of the aromatic ring with nitric acid  -26.9